# Binding of pairs of molecules (calculated, gas phase, best geometry found, against the relaxed molecules far apart, ±0.1 kcal/mol)

pair: energy gained on contact (kcal/mol)
- CC[C@@H](C)O with COC (dimethyl ether): 6.4

24
CC[C@@H](C)O and COC, energy gained on contact 6.4 kcal/mol
C 3.08 -1.27 -0.54
C 2.60 0.18 -0.59
C 1.29 0.39 0.14
C 0.86 1.84 0.12
O 0.32 -0.43 -0.50
H 2.34 -1.93 -0.99
H 3.23 -1.58 0.49
H 4.02 -1.39 -1.07
H 3.35 0.84 -0.16
H 2.46 0.49 -1.63
H 1.41 0.06 1.18
H 0.74 2.18 -0.90
H -0.10 1.96 0.64
H 1.59 2.47 0.62
H -0.53 -0.29 -0.06
C -2.77 -1.37 0.96
O -2.24 -0.10 0.67
C -3.08 0.62 -0.21
H -2.08 -1.87 1.63
H -3.75 -1.29 1.45
H -2.88 -1.97 0.05
H -2.60 1.58 -0.40
H -4.06 0.79 0.24
H -3.20 0.09 -1.15